**Bond dissociation enthalpy by substituent, calculated (isolated molecules, 298.15 K, from a machine-learned potential, ±0.02 eV)**

{"substituent": "dimethylphosphino", "molecule": "CP(C)C(N)C(=O)NCC=O", "product": "CP(C)[CH]C(=O)NCC=O + [NH2]", "bond_dissociation_enthalpy_ev": 3.477}
{"substituent": "4-aminophenyl", "molecule": "Nc1ccc(C(N)C(=O)NCC=O)cc1", "product": "Nc1ccc([CH]C(=O)NCC=O)cc1 + [NH2]", "bond_dissociation_enthalpy_ev": 3.241}
{"substituent": "tert-butyl", "molecule": "CC(C)(C)C(N)C(=O)NCC=O", "product": "CC(C)(C)[CH]C(=O)NCC=O + [NH2]", "bond_dissociation_enthalpy_ev": 3.541}
{"substituent": "fluoro", "molecule": "NC(F)C(=O)NCC=O", "product": "[NH2] + O=CCNC(=O)[CH]F", "bond_dissociation_enthalpy_ev": 3.818}
{"substituent": "aminomethyl", "molecule": "NCC(N)C(=O)NCC=O", "product": "NC[CH]C(=O)NCC=O + [NH2]", "bond_dissociation_enthalpy_ev": 3.706}
{"substituent": "bromo", "molecule": "NC(Br)C(=O)NCC=O", "product": "[NH2] + O=CCNC(=O)[CH]Br", "bond_dissociation_enthalpy_ev": 3.693}
{"substituent": "cyano", "molecule": "N#CC(N)C(=O)NCC=O", "product": "N#C[CH]C(=O)NCC=O + [NH2]", "bond_dissociation_enthalpy_ev": 3.269}
{"substituent": "carboxy", "molecule": "NC(C(=O)O)C(=O)NCC=O", "product": "[NH2] + O=CCNC(=O)[CH]C(=O)O", "bond_dissociation_enthalpy_ev": 3.583}
{"substituent": "carbamoyl", "molecule": "NC(=O)C(N)C(=O)NCC=O", "product": "NC(=O)[CH]C(=O)NCC=O + [NH2]", "bond_dissociation_enthalpy_ev": 3.611}
{"substituent": "hydroxymethyl", "molecule": "NC(CO)C(=O)NCC=O", "product": "[NH2] + O=CCNC(=O)[CH]CO", "bond_dissociation_enthalpy_ev": 3.663}
{"substituent": "methylsulfonyl", "molecule": "CS(=O)(=O)C(N)C(=O)NCC=O", "product": "CS(=O)(=O)[CH]C(=O)NCC=O + [NH2]", "bond_dissociation_enthalpy_ev": 3.850}
{"substituent": "methoxycarbonyl", "molecule": "COC(=O)C(N)C(=O)NCC=O", "product": "COC(=O)[CH]C(=O)NCC=O + [NH2]", "bond_dissociation_enthalpy_ev": 3.430}

{"substituent": "H", "molecule": "O=C(O)c1ccccn1", "product": "O=C(O)c1cc[c]cn1 + [H]", "bond_dissociation_enthalpy_ev": 4.951}
{"substituent": "2-hydroxyethyl", "molecule": "O=C(O)c1ncccc1CCO", "product": "O=C(O)c1nc[c]cc1CCO + [H]", "bond_dissociation_enthalpy_ev": 4.937}
{"substituent": "trifluoromethyl", "molecule": "O=C(O)c1ncccc1C(F)(F)F", "product": "O=C(O)c1nc[c]cc1C(F)(F)F + [H]", "bond_dissociation_enthalpy_ev": 4.977}
{"substituent": "acetoxy", "molecule": "CC(=O)Oc1cccnc1C(=O)O", "product": "CC(=O)Oc1c[c]cnc1C(=O)O + [H]", "bond_dissociation_enthalpy_ev": 4.945}
{"substituent": "hydroxymethyl", "molecule": "O=C(O)c1ncccc1CO", "product": "O=C(O)c1nc[c]cc1CO + [H]", "bond_dissociation_enthalpy_ev": 4.945}
{"substituent": "methylthio", "molecule": "CSc1cccnc1C(=O)O", "product": "CSc1c[c]cnc1C(=O)O + [H]", "bond_dissociation_enthalpy_ev": 4.936}
{"substituent": "ethynyl", "molecule": "C#Cc1cccnc1C(=O)O", "product": "C#Cc1c[c]cnc1C(=O)O + [H]", "bond_dissociation_enthalpy_ev": 4.952}
{"substituent": "tert-butyl", "molecule": "CC(C)(C)c1cccnc1C(=O)O", "product": "CC(C)(C)c1c[c]cnc1C(=O)O + [H]", "bond_dissociation_enthalpy_ev": 4.930}
{"substituent": "chloro", "molecule": "O=C(O)c1ncccc1Cl", "product": "O=C(O)c1nc[c]cc1Cl + [H]", "bond_dissociation_enthalpy_ev": 4.951}
{"substituent": "4-methylphenyl", "molecule": "Cc1ccc(-c2cccnc2C(=O)O)cc1", "product": "Cc1ccc(-c2c[c]cnc2C(=O)O)cc1 + [H]", "bond_dissociation_enthalpy_ev": 4.934}
{"substituent": "methoxycarbonyl", "molecule": "COC(=O)c1cccnc1C(=O)O", "product": "COC(=O)c1c[c]cnc1C(=O)O + [H]", "bond_dissociation_enthalpy_ev": 4.961}
{"substituent": "methoxymethyl", "molecule": "COCc1cccnc1C(=O)O", "product": "COCc1c[c]cnc1C(=O)O + [H]", "bond_dissociation_enthalpy_ev": 4.937}

{"substituent": "methoxymethyl", "molecule": "COCCSCCOC", "product": "COC[CH]SCCOC + [H]", "bond_dissociation_enthalpy_ev": 4.019}
{"substituent": "H", "molecule": "COCCSC", "product": "COC[CH]SC + [H]", "bond_dissociation_enthalpy_ev": 4.017}
{"substituent": "cyclobutyl", "molecule": "COCCSCC1CCC1", "product": "COC[CH]SCC1CCC1 + [H]", "bond_dissociation_enthalpy_ev": 4.032}
{"substituent": "propynyl", "molecule": "CC#CCSCCOC", "product": "CC#CCS[CH]COC + [H]", "bond_dissociation_enthalpy_ev": 4.047}
{"substituent": "trifluoromethyl", "molecule": "COCCSCC(F)(F)F", "product": "COC[CH]SCC(F)(F)F + [H]", "bond_dissociation_enthalpy_ev": 4.137}
{"substituent": "acetoxy", "molecule": "COCCSCOC(C)=O", "product": "COC[CH]SCOC(C)=O + [H]", "bond_dissociation_enthalpy_ev": 4.080}
{"substituent": "2-furyl", "molecule": "COCCSCc1ccco1", "product": "COC[CH]SCc1ccco1 + [H]", "bond_dissociation_enthalpy_ev": 4.093}